**Enthalpies of homolysis, calculated (gas phase, 298.15 K, from a machine-learned potential, ±2 kJ/mol)**

O=[N+]([O-])CC=NCBr

bond	radicals formed	enthalpy of homolysis (kJ/mol)
C-N	O=[N+][O-] + [CH2]C=NCBr	193.2
C-Br	[CH2]N=CC[N+](=O)[O-] + [Br] (bromine atom)	236.1
C-N	[N]=CC[N+](=O)[O-] + [CH2]Br	313.8
C-H	O=[N+]([O-])CC=N[CH]Br + [H] (hydrogen atom)	359.2
C-H	O=[N+]([O-])[CH]C=NCBr + [H] (hydrogen atom)	369.6
C-C	[CH2][N+](=O)[O-] + [CH]=NCBr	371.9
C-H	O=[N+]([O-])C[C]=NCBr + [H] (hydrogen atom)	410.7

C#CCC(C)S

bond	radicals formed	enthalpy of homolysis (kJ/mol)
C-C	C#C[CH2] + C[CH]S	305.3
C-S	C#CC[CH]C + [SH] (sulfanyl radical)	313.7
C-C	C#CC[CH]S + [CH3] (methyl radical)	354.5
S-H	C#CCC(C)[S] + [H] (hydrogen atom)	368.9
C-H	C#C[CH]C(C)S + [H] (hydrogen atom)	372.3
C-H	C#CC[C](C)S + [H] (hydrogen atom)	391.3
C-H	C#CCC([CH2])S + [H] (hydrogen atom)	422.0
C-C	[C]#C + [CH2]C(C)S	521.0
C-H	[C]#CCC(C)S + [H] (hydrogen atom)	558.2

O=C(O)CCC(=NO)c1ccncc1

bond	radicals formed	enthalpy of homolysis (kJ/mol)
N-O	[N]=C(CCC(=O)O)c1ccncc1 + [OH] (hydroxyl radical)	264.1
C-C	[CH2]C(=O)O + [CH2]C(=NO)c1ccncc1	307.4
O-H	[O]N=C(CCC(=O)O)c1ccncc1 + [H] (hydrogen atom)	349.1
C-H	O=C(O)C[CH]C(=NO)c1ccncc1 + [H] (hydrogen atom)	370.5
C-H	O=C(O)[CH]CC(=NO)c1ccncc1 + [H] (hydrogen atom)	390.1
C-C	O=[C]O + [CH2]CC(=NO)c1ccncc1	390.5
C-C	[CH2]CC(=O)O + ON=[C]c1ccncc1	398.3
C-H	O=C(O)CCC(=NO)c1c[c]ncc1 + [H] (hydrogen atom)	449.5
C-C	O=C(O)CC[C]=NO + [c]1ccncc1	456.5
C-O	O=[C]CCC(=NO)c1ccncc1 + [OH] (hydroxyl radical)	457.6
O-H	[O]C(=O)CCC(=NO)c1ccncc1 + [H] (hydrogen atom)	461.2
C-H	O=C(O)CCC(=NO)c1[c]cncc1 + [H] (hydrogen atom)	469.9

Brc1ccc2ccc(Br)nc2c1

bond	radicals formed	enthalpy of homolysis (kJ/mol)
C-Br	Brc1ccc2cc[c]nc2c1 + [Br] (bromine atom)	322.4
C-Br	[Br] (bromine atom) + Brc1ccc2cc[c]cc2n1	342.2
C-H	Brc1ccc2[c]cc(Br)nc2c1 + [H] (hydrogen atom)	472.6
C-H	Brc1c[c]c2ccc(Br)nc2c1 + [H] (hydrogen atom)	473.8
C-H	Brc1[c]cc2ccc(Br)nc2c1 + [H] (hydrogen atom)	479.4
C-H	Brc1ccc2c[c]c(Br)nc2c1 + [H] (hydrogen atom)	479.8
C-H	Brc1[c]c2nc(Br)ccc2cc1 + [H] (hydrogen atom)	487.4

Sc1cnc(Cc2ccccc2)cn1

bond	radicals formed	enthalpy of homolysis (kJ/mol)
C-H	Sc1cnc([CH]c2ccccc2)cn1 + [H] (hydrogen atom)	348.1
C-S	[SH] (sulfanyl radical) + [c]1cnc(Cc2ccccc2)cn1	354.5
S-H	[S]c1cnc(Cc2ccccc2)cn1 + [H] (hydrogen atom)	354.6
C-C	Sc1cn[c]cn1 + [CH2]c1ccccc1 (benzyl radical)	371.3
C-C	[CH2]c1cnc(S)cn1 + [c]1ccccc1 (phenyl radical)	378.7
C-H	Sc1[c]nc(Cc2ccccc2)cn1 + [H] (hydrogen atom)	447.8
C-H	Sc1cnc(Cc2ccccc2)[c]n1 + [H] (hydrogen atom)	450.2
C-H	Sc1cnc(Cc2[c]cccc2)cn1 + [H] (hydrogen atom)	470.7
C-H	Sc1cnc(Cc2c[c]ccc2)cn1 + [H] (hydrogen atom)	471.0
C-H	Sc1cnc(Cc2cc[c]cc2)cn1 + [H] (hydrogen atom)	472.4

COC=S

bond	radicals formed	enthalpy of homolysis (kJ/mol)
C-O	[CH3] (methyl radical) + [O]C=S	273.0
C-O	C[O] (methoxy radical) + [CH]=S	400.4
C-H	CO[C]=S + [H] (hydrogen atom)	403.4
C-H	[CH2]OC=S + [H] (hydrogen atom)	415.9

CC(=O)OC1CC(Br)CO1

bond	radicals formed	enthalpy of homolysis (kJ/mol)
C-Br	CC(=O)OC1C[CH]CO1 + [Br] (bromine atom)	283.9
C-O	CC([O])=O + BrC1C[CH]OC1	375.1
C-H	CC(=O)OC1CC(Br)[CH]O1 + [H] (hydrogen atom)	379.9
C-C	[CH3] (methyl radical) + O=[C]OC1CC(Br)CO1	389.5
C-H	CC(=O)OC1C[C](Br)CO1 + [H] (hydrogen atom)	405.7
C-H	CC(=O)OC1[CH]C(Br)CO1 + [H] (hydrogen atom)	406.4
C-O	C[C]=O (acetyl radical) + [O]C1CC(Br)CO1	407.4
C-H	[CH2]C(=O)OC1CC(Br)CO1 + [H] (hydrogen atom)	412.2
C-H	CC(=O)O[C]1CC(Br)CO1 + [H] (hydrogen atom)	412.5

C=CC(OC(=O)CP(C)C)c1ccccc1

bond	radicals formed	enthalpy of homolysis (kJ/mol)
C-O	C=C[CH]c1ccccc1 + CP(C)CC([O])=O	284.8
C-P	[CH2]C(=O)OC(C=C)c1ccccc1 + C[P]C	302.4
C-P	C=CC(OC(=O)C[P]C)c1ccccc1 + [CH3] (methyl radical)	312.8
C-H	C=C[C](OC(=O)CP(C)C)c1ccccc1 + [H] (hydrogen atom)	339.9
C-C	C=C[CH]OC(=O)CP(C)C + [c]1ccccc1 (phenyl radical)	365.8
C-C	[CH]=C (vinyl radical) + CP(C)CC(=O)O[CH]c1ccccc1	373.7
C-C	C=CC(O[C]=O)c1ccccc1 + [CH2]P(C)C	379.6
C-H	C=CC(OC(=O)[CH]P(C)C)c1ccccc1 + [H] (hydrogen atom)	385.3
C-H	[CH2]P(C)CC(=O)OC(C=C)c1ccccc1 + [H] (hydrogen atom)	408.1
C-O	C=CC([O])c1ccccc1 + CP(C)C[C]=O	426.9
C-H	C=[C]C(OC(=O)CP(C)C)c1ccccc1 + [H] (hydrogen atom)	459.8
C-H	[CH]=CC(OC(=O)CP(C)C)c1ccccc1 + [H] (hydrogen atom)	468.5
C-H	C=CC(OC(=O)CP(C)C)c1c[c]ccc1 + [H] (hydrogen atom)	472.0
C-H	C=CC(OC(=O)CP(C)C)c1cc[c]cc1 + [H] (hydrogen atom)	472.0
C-H	C=CC(OC(=O)CP(C)C)c1[c]cccc1 + [H] (hydrogen atom)	474.5